Enthalpies of isomers of C10H14O3, computed (gas phase, 298.15 K, ±0.2 kcal/mol)

| isomer | relative enthalpy (kcal/mol) |
| --- | --- |
| C=C[C@H](OC(=O)CC1CC1)[C@H]1CO1 | 0.0 |
| C=C[C@H](OC(=O)CC1CC1)[C@@H]1CO1 | 0.3 |